Enthalpies of isomers (calculated, gas phase, 298.15 K)

C10H10N2 (±0.2 kcal/mol)

| isomer | ΔH relative to the lowest isomer listed (kcal/mol) |
| --- | --- |
| N#CC/C=N/Cc1ccccc1 | 0.0 |
| N#CC/C=N\Cc1ccccc1 | 3.4 |

C5H6F2N2 (±0.19 kcal/mol)

| isomer | ΔH relative to the lowest isomer listed (kcal/mol) |
| --- | --- |
| N#CC[N@]1C[C@H]1C(F)F | 0.0 |
| N#CC[N@]1C[C@@H]1C(F)F | 4.0 |

C11H11NO3 (±0.7 kcal/mol)

| isomer | ΔH relative to the lowest isomer listed (kcal/mol) |
| --- | --- |
| O=C1NC(=O)[C@H](c2ccccc2)[C@H]1CO | 0.0 |
| COC(=O)/C=C/c1cccc(C(N)=O)c1 | 11.8 |
| CC(=O)Nc1cccc(C(=O)CC=O)c1 | 17.6 |
| C=CCC(=O)OC(=O)Cc1ccncc1 | 29.6 |
| CC(=O)[C@H]1O[C@@H]1C(=O)Nc1ccccc1 | 39.3 |
| N#Cc1ccc(COCOCC=O)cc1 | 55.0 |
| Cc1ccc(/C=N/OC(=O)CC=O)cc1 | 58.6 |
| OCCc1cc(Oc2ccccc2)no1 | 67.1 |
| CC(C)c1ccc2cc([N+](=O)[O-])oc2c1 | 90.6 |
| CO[C@H]1C=C(c2ccc([N+](=O)[O-])cc2)C1 | 123.9 |

C9H12N2OS (±0.2 kcal/mol)

| isomer | ΔH relative to the lowest isomer listed (kcal/mol) |
| --- | --- |
| C[S@](=O)[N@]1C[C@H]1c1ccc(N)cc1 | 0.0 |
| C[S@](=O)[N@@]1C[C@@H]1c1ccc(N)cc1 | 0.3 |
| C[S@](=O)[N@@]1C[C@H]1c1ccc(N)cc1 | 4.0 |
| C[S@](=O)[N@]1C[C@@H]1c1ccc(N)cc1 | 5.7 |

C16H20N4O3S (±0.3 kcal/mol)

| isomer | ΔH relative to the lowest isomer listed (kcal/mol) |
| --- | --- |
| CCOC[C@H](O)c1cc(C)cnc1N(/C=N/c1ccns1)C(C)=O | 0.0 |
| CCOC[C@H](O)c1cc(C)cnc1N(/C=N\c1ccns1)C(C)=O | 7.6 |

C10H14O3 (±0.2 kcal/mol)

| isomer | ΔH relative to the lowest isomer listed (kcal/mol) |
| --- | --- |
| C=C/C=C/CO[C@H](C=C)CC(=O)O | 0.0 |
| C=C/C=C\CO[C@H](C=C)CC(=O)O | 1.5 |